**Calculated heats of reaction (gas phase, 298.15 K, from a machine-learned potential, ±3 kJ/mol)**

reaction	ΔH (kJ/mol)	Gibbs energy of reaction (kJ/mol)
NCNS(=O)(=O)CC(=O)O + CO ⇌ COC(=O)CS(=O)(=O)NCN + O	-29.9	-23.7
NCNS(=O)(=O)CC(=O)O + ClCl ⇌ NCNS(=O)(=O)C(Cl)C(=O)O + Cl	-89.8	-88.7
NCNS(=O)(=O)CC(=O)O + C ⇌ CCS(=O)(=O)NCN + O=CO	15.7	6.4
NCNS(=O)(=O)CC(=O)O + ClCl ⇌ NC(Cl)NS(=O)(=O)CC(=O)O + Cl	-139.7	-135.8
NCNS(=O)(=O)CC(=O)O ⇌ CS(=O)(=O)NCN + O=C=O	-48.6	-94.3
NCNS(=O)(=O)CC(=O)O + CN ⇌ CNC(=O)CS(=O)(=O)NCN + O	-46.4	-42.1
NCNS(=O)(=O)CC(=O)O + C ⇌ CC(=O)O + CS(=O)(=O)NCN	-10.6	-22.8
CP(C)(=O)CC(O)CBr ⇌ CP(C)(=O)C=CCBr + O	65.8	15.1
CP(C)(=O)CC(O)CBr + C ⇌ CC(O)CBr + CP(C)(C)=O	18.9	9.5
CP(C)(=O)CC(O)CBr ⇌ CP(C)(=O)CC(=O)CBr + [H][H]	78.8	39.8
CP(C)(=O)CC(O)CBr + ClCl ⇌ CP(C)(=O)CC(O)C(Cl)Br + Cl	-107.8	-104.4
CP(C)(=O)CC(O)CBr + Cl ⇌ CP(C)(=O)CC(O)CCl + Br	9.0	8.7
CP(C)(=O)CC(O)CBr ⇌ CP(C)(=O)CC=CBr + O	62.6	13.2
CP(C)(=O)CC(O)CBr + N ⇌ CP(C)(=O)CC(O)CN + Br	20.4	25.3
CP(C)(=O)CC(O)CBr + ClCl ⇌ CP(=O)(CCl)CC(O)CBr + Cl	-101.3	-95.7
CC#CC(O)C(=O)CO + NO ⇌ CC#CC(O)C(CO)=NO + O	-32.6	-25.2
CC#CC(O)C(=O)CO ⇌ CC#CC(=O)C(=O)CO + [H][H]	80.8	44.1
CC#CC(O)C(=O)CO + C ⇌ CC#CC(C)O + O=CCO	32.7	24.7
CC#CC(O)C(=O)CO ⇌ CC#CC(O)C(=O)C=O + [H][H]	104.2	67.2
CC#CC(O)C(=O)CO + [H][H] ⇌ CC=CC(O)C(=O)CO	-176.5	-135.1
CC#CC(O)C(=O)CO + [H][H] ⇌ CC#CC(O)C(O)CO	-73.1	-32.3
CC#CC(O)C(=O)CO + C ⇌ CC#CCO + CC(=O)CO	15.9	4.2
CC#CC(O)C(=O)CO + ClCl ⇌ CC#CC(O)C(=O)C(O)Cl + Cl	-129.6	-125.6
N#Cc1cocc1F + C ⇌ C#N + Cc1cocc1F	23.1	20.0
N#Cc1cocc1F + ClCl ⇌ N#Cc1coc(Cl)c1F + Cl	-101.0	-99.5
N#Cc1cocc1F + O[N+](=O)[O-] ⇌ N#Cc1coc([N+](=O)[O-])c1F + O	-80.9	-76.1
N#Cc1cocc1F + O ⇌ NC(=O)c1cocc1F	-88.3	-41.9
N#Cc1cocc1F + O[N+](=O)[O-] ⇌ N#Cc1c(F)coc1[N+](=O)[O-] + O	-80.0	-74.9
N#Cc1cocc1F + ClCl ⇌ N#Cc1c(F)coc1Cl + Cl	-105.5	-103.8
O=[N+]([O-])C1COC(OP(=O)(O)O)C1 + 3 [H][H] ⇌ NC1COC(OP(=O)(O)O)C1 + 2 O	-439.6	-428.8
O=[N+]([O-])C1COC(OP(=O)(O)O)C1 + ClCl ⇌ O=[N+]([O-])C1COC(OP(=O)(O)O)C1Cl + Cl	-108.9	-106.4
O=[N+]([O-])C1COC(OP(=O)(O)O)C1 + ClCl ⇌ O=[N+]([O-])C1COC(Cl)(OP(=O)(O)O)C1 + Cl	-121.7	-120.0
O=[N+]([O-])C1COC(OP(=O)(O)O)C1 + O ⇌ O=P(O)(O)O + O=[N+]([O-])C1COC(O)C1	4.7	-6.1
C=CC(=O)CC(=O)C(F)F + C ⇌ C=CC(=O)CC(C)=O + FCF	-1.5	-9.4
C=CC(=O)CC(=O)C(F)F + Br ⇌ O=C(CCBr)CC(=O)C(F)F	-65.2	-22.4
C=CC(=O)CC(=O)C(F)F + C=CC=C ⇌ O=C(CC(=O)C1CC=CCC1)C(F)F	-164.2	-102.0
C=CC(=O)CC(=O)C(F)F + [H][H] ⇌ C=CC(O)CC(=O)C(F)F	-62.0	-24.0
C=CC(=O)CC(=O)C(F)F + O ⇌ C=CC(=O)CC(O)(O)C(F)F	-54.5	-3.5
C=CC(=O)CC(=O)C(F)F + BrBr ⇌ O=C(CC(=O)C(Br)CBr)C(F)F	-105.0	-56.5
C=CC(=O)CC(=O)C(F)F + O ⇌ O=C(CCO)CC(=O)C(F)F	-40.6	6.6
C=CC(=O)CC(=O)C(F)F + CN ⇌ C=CC(=O)CC(=NC)C(F)F + O	-22.5	-18.4